Conformers, calculated (isolated molecules, atoms numbered as in the SMILES, hydrogens last, machine-learned potential, ±0.004 eV)

**C=C(/C=C\CC#N)c1ccncc1**

| conformer | shape | ΔE (eV) |
| --- | --- | --- |
| 1 | C1-C2-C3-C4 -49°; C3-C4-C5-C6 103°; C1-C2-C8-C9 -30° | 0.000 |
| 2 | C1-C2-C3-C4 -154°; C3-C4-C5-C6 -113°; C1-C2-C8-C9 -133° | 0.008 |
| 3 | C1-C2-C3-C4 -50°; C3-C4-C5-C6 -135°; C1-C2-C8-C9 -31° | 0.020 |
| 4 | C1-C2-C3-C4 150°; C3-C4-C5-C6 -139°; C1-C2-C8-C9 133° | 0.031 |

**C=C(/C=C/CC(=O)O)C(=O)OC**

| conformer | shape | ΔE (eV) |
| --- | --- | --- |
| 1 | C1-C2-C3-C4 32°; C3-C4-C5-C6 128°; C4-C5-C6-O7 7°; C5-C6-O8-H19 -179°; C1-C2-C9-O10 171° | 0.000 |
| 2 | C1-C2-C3-C4 -30°; C3-C4-C5-C6 132°; C4-C5-C6-O7 11°; C5-C6-O8-H19 -179°; C1-C2-C9-O10 -173° | 0.009 |
| 3 | C1-C2-C3-C4 -37°; C3-C4-C5-C6 -127°; C4-C5-C6-O7 -10°; C5-C6-O8-H19 179°; C1-C2-C9-O10 3° | 0.016 |
| 4 | C1-C2-C3-C4 36°; C3-C4-C5-C6 -130°; C4-C5-C6-O7 -12°; C5-C6-O8-H19 178°; C1-C2-C9-O10 -3° | 0.025 |
| 5 | C1-C2-C3-C4 30°; C3-C4-C5-C6 -120°; C4-C5-C6-O7 127°; C5-C6-O8-H19 -180°; C1-C2-C9-O10 173° | 0.032 |

**C=C(/C=C\CC(=O)O)C(=O)OC**

| conformer | shape | ΔE (eV) |
| --- | --- | --- |
| 1 | C1-C2-C3-C4 49°; C3-C4-C5-C6 -103°; C4-C5-C6-O7 33°; C5-C6-O8-H19 -177°; C1-C2-C9-O10 -7° | 0.000 |
| 2 | C1-C2-C3-C4 -43°; C3-C4-C5-C6 -145°; C4-C5-C6-O7 -6°; C5-C6-O8-H19 179°; C1-C2-C9-O10 5° | 0.005 |
| 3 | C1-C2-C3-C4 38°; C3-C4-C5-C6 147°; C4-C5-C6-O7 10°; C5-C6-O8-H19 -179°; C1-C2-C9-O10 171° | 0.005 |
| 4 | C1-C2-C3-C4 -45°; C3-C4-C5-C6 115°; C4-C5-C6-O7 96°; C5-C6-O8-H19 178°; C1-C2-C9-O10 -173° | 0.009 |
| 5 | C1-C2-C3-C4 -138°; C3-C4-C5-C6 -123°; C4-C5-C6-O7 -109°; C5-C6-O8-H19 3°; C1-C2-C9-O10 -163°; hydrogen bond O8-H···O10 1.80 Å | 0.009 |

**C=C(/C=C/CC(=O)O)C(C)(C)C**

| conformer | shape | ΔE (eV) |
| --- | --- | --- |
| 1 | C1-C2-C3-C4 -41°; C3-C4-C5-C6 -126°; C4-C5-C6-O7 -12°; C5-C6-O8-H19 179°; C1-C2-C9-C10 124° | 0.000 |
| 2 | C1-C2-C3-C4 42°; C3-C4-C5-C6 -126°; C4-C5-C6-O7 -8°; C5-C6-O8-H19 179°; C1-C2-C9-C10 -5° | 0.001 |
| 3 | C1-C2-C3-C4 -42°; C3-C4-C5-C6 114°; C4-C5-C6-O7 -115°; C5-C6-O8-H19 -178°; C1-C2-C9-C10 4° | 0.009 |
| 4 | C1-C2-C3-C4 179°; C3-C4-C5-C6 -126°; C4-C5-C6-O7 -12°; C5-C6-O8-H19 179°; C1-C2-C9-C10 -118° | 0.027 |